**Calculated enthalpies of isomers (isolated molecules, 298.15 K)**

C6H8F3N3S (±0.02 eV):

isomer: ΔH relative to the lowest isomer listed (eV)
CS[C@@H](NC(F)(F)F)c1cn[nH]c1: 0.732
CC(C)Nc1nsc(C(F)(F)F)n1: 0.000

C5H8BrF (±0.007 eV):

F[C@@H]1CCC[C@@H]1Br: 0.103
F[C@@H]1CCC[C@H]1Br: 0.000

C12H8N2O2 (±0.03 eV):

C#Cc1ccc(-c2ccc([N+](=O)[O-])cc2)[nH]1: 4.861
C#C/C=N\OC(=O)Cc1ccc(C#N)cc1: 4.147
N#Cc1ccc(-c2cc([C@@H]3CO3)no2)cc1: 3.351
CC(=O)c1cc(-c2ccc(C#N)cc2)no1: 2.132
N#CC(=O)CCC(=O)c1ccc(C#N)cc1: 1.471
O=C(C(=O)c1ccncc1)c1ccncc1: 1.446
N#CCC(=O)CC(=O)c1ccc(C#N)cc1: 1.260
COC(=O)c1ccc2ccc(C#N)cc2n1: 0.514
COC(=O)c1ccc2ccc(C#N)nc2c1: 0.502
CC(=O)Oc1ccc2ccc(C#N)nc2c1: 0.497
CC(=O)Oc1ccc2ccc(C#N)cc2n1: 0.242
N#Cc1ccc(-c2ccc(C(=O)O)[nH]2)cc1: 0.000

C12H22ClN3O2S2 (±0.013 eV):

N[C@@H]1NC[C@H](Cl)[C@@H]1S(=O)(=O)N[C@H]1C[C@H]2CCCS[C@@H]2C1: 0.195
N[C@@H]1NC[C@@H](Cl)[C@H]1S(=O)(=O)N[C@H]1C[C@H]2CCCS[C@@H]2C1: 0.133
N[C@@H]1NC[C@@H](Cl)[C@H]1S(=O)(=O)N[C@@H]1C[C@@H]2CCCS[C@@H]2C1: 0.096
N[C@@H]1NC[C@@H](Cl)[C@@H]1S(=O)(=O)N[C@@H]1C[C@H]2CCCS[C@H]2C1: 0.000

C7H16O2Si (±0.02 eV):

C=CCCC([SiH3])(OC)OC: 0.888
O[C@@H]([SiH3])[C@@H](O)CC1CCC1: 0.290
O[C@@H](C[SiH3])[C@@H](O)C1CCC1: 0.000

C15H19F3N2OS (±0.014 eV):

CC(=O)CN(CN[C@@H]1CS[C@H](C(F)(F)F)C1)c1ccccc1: 0.029
CC(=O)CN(CN[C@@H]1CS[C@@H](C(F)(F)F)C1)c1ccccc1: 0.000

C11H15F3N2O6S2 (±0.015 eV):

CCO[C@@H]1C[C@@]2(C)OCS[C@H]3S[C@@](OC(F)(F)F)([N+](=O)[O-])O[C@]32N1: 0.338
CCO[C@@H]1C[C@@]2(C)OCS[C@H]3S[C@](OC(F)(F)F)([N+](=O)[O-])O[C@@]32N1: 0.182
CCO[C@@H]1C[C@@]2(C)OCS[C@@H]3S[C@](OC(F)(F)F)([N+](=O)[O-])O[C@@]32N1: 0.114
CCO[C@@H]1C[C@@]2(C)OCS[C@@H]3S[C@@](OC(F)(F)F)([N+](=O)[O-])O[C@@]32N1: 0.000

C3H9FN2O2S (±0.018 eV):

NCCNS(=O)(=O)CF: 0.376
NCCS(=O)(=O)NCF: 0.000